Calculated reaction enthalpies from bond strengths (gas phase, 298.15 K, bond dissociation enthalpies in kJ/mol, machine-learned potential, ±2 kJ/mol)

CCCNC(=O)NCS(C)(=O)=O + CCl -> CC + CS(=O)(=O)CNC(=O)NCCCl; broken C-C in CCCNC(=O)NCS(C)(=O)=O 377, C-Cl in CCl 350; formed C-C in CC 377, C-Cl in CS(=O)(=O)CNC(=O)NCCCl 362; ΔH 727 - 739 = -12 kJ/mol